Geometry and vibrations (calculated, gas phase, Å, at the energy minimum)

C=C(CO/C=C\C)CC(C)=O, C9H14O2

25
C9H14O2
C -1.76 2.17 1.06
C -0.92 1.43 0.34
C 0.52 1.82 0.17
O 1.39 0.70 0.28
C 1.43 0.17 1.54
C 1.77 -1.10 1.76
C 2.08 -2.09 0.69
C -1.34 0.15 -0.33
C -1.11 0.13 -1.83
C -1.18 -1.23 -2.47
O -0.90 1.13 -2.46
H -1.43 3.06 1.57
H -2.81 1.91 1.16
H 0.79 2.59 0.89
H 0.68 2.21 -0.84
H 1.20 0.86 2.34
H 1.83 -1.41 2.79
H 1.94 -1.65 -0.30
H 3.12 -2.43 0.75
H 1.45 -2.97 0.78
H -2.40 -0.04 -0.15
H -0.80 -0.69 0.11
H -1.23 -1.13 -3.55
H -0.28 -1.79 -2.20
H -2.03 -1.80 -2.10

Harmonic vibrations (cm^-1): 20, 35, 50, 82, 99, 124, 128, 159, 206, 269, 326, 362, 396, 436, 454, 472, 557, 620, 665, 714, 754, 836, 857, 876, 926, 935, 941, 966, 981, 999, 1050, 1060, 1062, 1125, 1156, 1192, 1223, 1262, 1309, 1323, 1364, 1385, 1397, 1400, 1439, 1442, 1469, 1474, 1486, 1495, 1500, 1504, 1708, 1725, 1778, 3031, 3033, 3034, 3043, 3075, 3091, 3113, 3130, 3130, 3143, 3153, 3165, 3194, 3232
Zero-point energy: 557.1 kJ/mol
Entropy at 298.15 K (vibrations below 60 cm^-1 counted as 60): 476.8 J/(mol K)
Rotational constants (GHz): 1.284, 0.826, 0.605

CC(=O)c1cccc(C(=O)NCS(C)(=O)=O)c1, C11H13NO4S

30
C11H13NO4S
C -3.16 1.12 2.67
C -2.79 -0.33 2.86
O -3.23 -0.98 3.78
C -1.85 -0.96 1.88
C -1.49 -2.30 2.06
C -0.63 -2.92 1.17
C -0.11 -2.21 0.09
C -0.45 -0.87 -0.09
C 0.07 -0.04 -1.22
O -0.47 1.00 -1.56
N 1.18 -0.51 -1.85
C 1.82 0.26 -2.88
S 3.20 1.21 -2.25
C 2.45 2.46 -1.26
O 3.82 1.84 -3.38
O 3.95 0.34 -1.40
C -1.33 -0.26 0.80
H -3.84 1.41 3.46
H -3.64 1.26 1.70
H -2.27 1.75 2.70
H -1.90 -2.83 2.91
H -0.37 -3.96 1.31
H 0.54 -2.72 -0.61
H 1.75 -1.20 -1.38
H 2.27 -0.38 -3.64
H 1.10 0.93 -3.33
H 1.80 3.07 -1.88
H 3.28 3.05 -0.86
H 1.90 2.00 -0.45
H -1.59 0.78 0.62

Harmonic vibrations (cm^-1): 20, 30, 40, 50, 75, 112, 139, 168, 176, 187, 199, 220, 250, 285, 326, 342, 366, 417, 422, 441, 459, 467, 511, 528, 553, 603, 614, 669, 697, 702, 737, 766, 794, 830, 862, 945, 957, 962, 970, 971, 1011, 1014, 1016, 1049, 1085, 1105, 1114, 1171, 1187, 1191, 1240, 1271, 1315, 1321, 1334, 1350, 1358, 1380, 1398, 1440, 1452, 1458, 1459, 1477, 1488, 1518, 1552, 1630, 1652, 1734, 1751, 3048, 3066, 3082, 3119, 3163, 3168, 3172, 3185, 3185, 3202, 3212, 3215, 3634
Zero-point energy: 609.1 kJ/mol
Entropy at 298.15 K (vibrations below 60 cm^-1 counted as 60): 554.0 J/(mol K)
Rotational constants (GHz): 1.008, 0.180, 0.167

C1CC[C@@H]2CSC[C@@H]3CCCC[C@@H]3C[C@H]2CC1, C16H28S

45
C16H28S
C -1.37 -0.54 3.94
C -1.30 0.95 3.63
C -0.06 1.36 2.84
C -0.11 1.20 1.31
C -1.25 2.06 0.75
S -1.10 2.66 -0.95
C -1.25 1.14 -1.94
C 0.07 0.55 -2.43
C -0.19 -0.77 -3.17
C 1.07 -1.24 -3.89
C 2.26 -1.35 -2.93
C 2.46 -0.05 -2.15
C 1.20 0.40 -1.40
C 0.94 -0.56 -0.23
C -0.18 -0.25 0.77
C -0.18 -1.36 1.83
C -1.41 -1.44 2.72
H -0.50 -0.81 4.55
H -2.25 -0.73 4.56
H -2.21 1.25 3.09
H -1.31 1.50 4.57
H 0.81 0.82 3.23
H 0.14 2.42 3.03
H 0.82 1.64 0.95
H -2.21 1.55 0.85
H -1.32 2.99 1.32
H -1.85 0.43 -1.38
H -1.84 1.43 -2.81
H 0.46 1.26 -3.17
H -1.00 -0.63 -3.89
H -0.53 -1.53 -2.46
H 0.89 -2.20 -4.37
H 1.32 -0.53 -4.67
H 3.16 -1.60 -3.48
H 2.08 -2.17 -2.23
H 2.74 0.74 -2.86
H 3.29 -0.15 -1.45
H 1.39 1.39 -1.00
H 0.79 -1.57 -0.60
H 1.88 -0.60 0.35
H -1.14 -0.37 0.25
H -0.09 -2.31 1.28
H 0.73 -1.29 2.44
H -1.53 -2.47 3.06
H -2.30 -1.22 2.12

Harmonic vibrations (cm^-1): 54, 61, 108, 123, 152, 168, 195, 238, 242, 262, 269, 284, 320, 328, 345, 360, 376, 384, 431, 444, 479, 492, 517, 548, 572, 615, 714, 740, 755, 791, 813, 819, 832, 856, 864, 865, 877, 896, 919, 923, 950, 970, 978, 985, 994, 1024, 1047, 1057, 1074, 1077, 1090, 1102, 1110, 1125, 1129, 1141, 1154, 1157, 1173, 1186, 1217, 1227, 1232, 1248, 1259, 1277, 1283, 1287, 1291, 1293, 1306, 1309, 1331, 1342, 1349, 1356, 1369, 1371, 1377, 1380, 1385, 1386, 1390, 1392, 1403, 1405, 1413, 1417, 1432, 1461, 1476, 1478, 1487, 1489, 1490, 1491, 1496, 1500, 1503, 1510, 1511, 2986, 2994, 3010, 3013, 3014, 3015, 3017, 3017, 3020, 3026, 3032, 3033, 3035, 3040, 3049, 3052, 3056, 3059, 3060, 3064, 3064, 3065, 3070, 3071, 3073, 3083, 3086, 3106
Zero-point energy: 1096.9 kJ/mol
Entropy at 298.15 K (vibrations below 60 cm^-1 counted as 60): 517.3 J/(mol K)
Rotational constants (GHz): 0.684, 0.282, 0.234

C1CC[C@@H]2CSC[C@@H]3CCCC[C@H]3C[C@@H]2CC1, C16H28S

45
C16H28S
C 2.52 -3.23 0.93
C 2.86 -3.00 -0.53
C 2.55 -1.60 -1.07
C 1.05 -1.32 -1.18
C 0.76 -0.58 -2.49
S -0.97 -0.21 -2.87
C -1.27 1.43 -2.14
C -1.72 1.46 -0.67
C -2.83 2.49 -0.46
C -3.37 2.45 0.96
C -2.25 2.63 1.98
C -1.12 1.63 1.74
C -0.58 1.73 0.32
C 0.67 0.88 0.11
C 0.44 -0.65 0.07
C 0.93 -1.29 1.38
C 1.11 -2.81 1.37
H 3.24 -2.69 1.56
H 2.66 -4.29 1.16
H 3.92 -3.22 -0.68
H 2.30 -3.72 -1.15
H 3.04 -0.84 -0.45
H 3.01 -1.51 -2.06
H 0.55 -2.29 -1.28
H 1.09 -1.21 -3.32
H 1.34 0.35 -2.57
H -0.40 2.06 -2.31
H -2.08 1.82 -2.77
H -2.15 0.48 -0.45
H -3.64 2.31 -1.17
H -2.44 3.49 -0.68
H -4.14 3.21 1.10
H -3.85 1.48 1.13
H -1.85 3.65 1.89
H -2.64 2.53 3.00
H -0.31 1.80 2.46
H -1.49 0.62 1.92
H -0.28 2.77 0.16
H 1.37 1.12 0.91
H 1.16 1.21 -0.81
H -0.63 -0.83 0.00
H 1.89 -0.84 1.65
H 0.23 -1.00 2.16
H 0.96 -3.18 2.39
H 0.35 -3.29 0.76

Harmonic vibrations (cm^-1): 54, 79, 94, 117, 126, 181, 204, 205, 242, 243, 273, 316, 319, 328, 342, 361, 387, 420, 422, 436, 460, 505, 508, 529, 549, 639, 718, 738, 772, 775, 804, 822, 831, 851, 860, 870, 879, 904, 907, 925, 941, 970, 978, 992, 1012, 1021, 1062, 1068, 1077, 1086, 1091, 1106, 1111, 1124, 1127, 1132, 1143, 1155, 1179, 1203, 1210, 1230, 1234, 1245, 1264, 1269, 1276, 1284, 1290, 1301, 1305, 1323, 1328, 1338, 1344, 1348, 1355, 1373, 1375, 1376, 1382, 1386, 1389, 1392, 1395, 1399, 1405, 1409, 1416, 1460, 1464, 1488, 1488, 1491, 1491, 1494, 1494, 1503, 1507, 1509, 1512, 2970, 3005, 3010, 3011, 3012, 3014, 3016, 3017, 3019, 3021, 3022, 3027, 3029, 3034, 3042, 3043, 3056, 3059, 3061, 3062, 3063, 3071, 3072, 3073, 3078, 3081, 3086, 3094
Zero-point energy: 1096.1 kJ/mol
Entropy at 298.15 K (vibrations below 60 cm^-1 counted as 60): 518.4 J/(mol K)
Rotational constants (GHz): 0.671, 0.287, 0.221

C1CC[C@@H]2CSC[C@@H]3CCCC[C@H]3C[C@H]2CC1, C16H28S

45
C16H28S
C 4.03 1.29 -0.46
C 4.23 -0.12 0.09
C 3.25 -1.18 -0.41
C 1.86 -1.10 0.23
C 1.22 -2.49 0.17
S -0.33 -2.79 1.05
C -1.64 -2.12 -0.02
C -2.32 -0.83 0.45
C -3.74 -0.77 -0.11
C -4.51 0.43 0.42
C -3.77 1.73 0.14
C -2.34 1.66 0.68
C -1.57 0.47 0.12
C -0.12 0.46 0.64
C 0.90 -0.06 -0.39
C 1.57 1.13 -1.08
C 2.63 1.86 -0.26
H 4.76 1.95 0.02
H 4.26 1.29 -1.53
H 4.18 -0.10 1.18
H 5.25 -0.44 -0.16
H 3.16 -1.14 -1.50
H 3.67 -2.16 -0.18
H 2.01 -0.85 1.29
H 1.90 -3.22 0.62
H 1.09 -2.79 -0.88
H -2.39 -2.91 -0.05
H -1.25 -2.03 -1.04
H -2.39 -0.89 1.54
H -3.69 -0.72 -1.20
H -4.27 -1.70 0.14
H -4.64 0.32 1.50
H -5.51 0.46 -0.01
H -3.73 1.89 -0.94
H -4.30 2.57 0.57
H -2.37 1.59 1.77
H -1.81 2.58 0.43
H -1.54 0.57 -0.97
H -0.08 -0.12 1.56
H 0.16 1.48 0.91
H 0.35 -0.59 -1.17
H 0.77 1.82 -1.36
H 2.02 0.81 -2.03
H 2.37 1.85 0.80
H 2.65 2.91 -0.56

Harmonic vibrations (cm^-1): 57, 59, 88, 126, 141, 188, 204, 210, 221, 257, 261, 297, 322, 328, 334, 339, 362, 401, 431, 439, 460, 477, 511, 522, 557, 605, 720, 749, 770, 793, 808, 822, 842, 856, 865, 869, 884, 895, 927, 938, 945, 963, 979, 992, 1029, 1041, 1059, 1066, 1074, 1084, 1093, 1105, 1109, 1123, 1126, 1133, 1142, 1161, 1176, 1181, 1211, 1226, 1234, 1246, 1268, 1269, 1279, 1284, 1290, 1302, 1303, 1315, 1328, 1337, 1344, 1346, 1361, 1372, 1373, 1377, 1386, 1387, 1390, 1393, 1399, 1400, 1404, 1407, 1416, 1455, 1466, 1487, 1488, 1489, 1490, 1492, 1493, 1499, 1503, 1506, 1513, 2964, 2993, 3003, 3007, 3009, 3011, 3013, 3014, 3015, 3016, 3019, 3021, 3022, 3026, 3028, 3042, 3053, 3057, 3060, 3061, 3061, 3067, 3071, 3072, 3078, 3083, 3085, 3093
Zero-point energy: 1095.1 kJ/mol
Entropy at 298.15 K (vibrations below 60 cm^-1 counted as 60): 521.8 J/(mol K)
Rotational constants (GHz): 0.696, 0.272, 0.207